Calculated reaction thermochemistry (gas phase, 298.15 K, from a machine-learned potential, ±3 kJ/mol)

reaction: type, ΔH (kJ/mol)
- CC(O)(C#N)C1CCCC(Cc2ccccc2)N1 ⇌ CC(=O)C1CCCC(Cc2ccccc2)N1 + C#N (hydrogen cyanide): reverse of the addition of hydrogen cyanide to the carbonyl group, 58.9
- CC(=O)C1CCC(Cl)C(Cc2ccccc2)N1 + Cl (hydrogen chloride) ⇌ CC(=O)C1CCCC(Cc2ccccc2)N1 + ClCl (chlorine): reverse of the chlorination of a saturated carbon, 133.0
- CN(C)C1CCCC(C(C)(O)O)N1 ⇌ CC(=O)C1CCCC(N(C)C)N1 + O (water): reverse of the hydration of the carbonyl group, 37.9
- CC(O)C1CCCC(N(C)C)N1 ⇌ CC(=O)C1CCCC(N(C)C)N1 + [H][H] (hydrogen): reverse of the hydrogenation of the C=O bond, 66.7
- COC(C)(O)C1CCCC(N)N1 ⇌ CC(=O)C1CCCC(N)N1 + CO (methanol): reverse of the addition of methanol to the carbonyl group, 54.3
- CC(O)C1CCCC(N)N1 ⇌ CC(=O)C1CCCC(N)N1 + [H][H] (hydrogen): reverse of the hydrogenation of the C=O bond, 63.7
- CC(=O)C1CCC=CN1 + O (water) ⇌ CC(=O)C1CCCC(O)N1: reverse of the loss of water, -45.6
- CC(=NO)C1CCCC(O)N1 + O (water) ⇌ CC(=O)C1CCCC(O)N1 + NO (hydroxylamine): reverse of the oxime formation, 43.1
- COC(C)(O)C1CCCC(S(C)(=O)=O)N1 ⇌ CC(=O)C1CCCC(S(C)(=O)=O)N1 + CO (methanol): reverse of the addition of methanol to the carbonyl group, 45.0
- CC(O)C1CCCC(S(C)(=O)=O)N1 ⇌ CC(=O)C1CCCC(S(C)(=O)=O)N1 + [H][H] (hydrogen): reverse of the hydrogenation of the C=O bond, 68.1
- CC(=O)C1CC(Cl)CC(S)N1 + Cl (hydrogen chloride) ⇌ CC(=O)C1CCCC(S)N1 + ClCl (chlorine): reverse of the chlorination of a saturated carbon, 126.0
- CC (ethane) + O=CC1CCCC(S)N1 ⇌ CC(=O)C1CCCC(S)N1 + C (methane): reverse of the exchange of groups with methane, -38.5